Conformers of C=C[C@H](O)CB(O)O, calculated (isolated molecules, atoms numbered as in the SMILES, hydrogens last, from a machine-learned potential, ±0.4 kJ/mol)

{"conformer": "1", "shape": "C1-C2-C3-O4 -118°; C2-C3-O4-H13 53°; C2-C3-C5-B6 176°; C3-C5-B6-O7 152°; C5-B6-O7-H16 177°; hydrogen bond O8-H···O4 1.92 Å", "energy_above_the_lowest_kj_per_mol": 0.0}
{"conformer": "2", "shape": "C1-C2-C3-O4 -119°; C2-C3-O4-H13 53°; C2-C3-C5-B6 178°; C3-C5-B6-O7 -30°; C5-B6-O7-H16 -2°; hydrogen bond O7-H···O4 1.92 Å", "energy_above_the_lowest_kj_per_mol": 11.0}
{"conformer": "3", "shape": "C1-C2-C3-O4 7°; C2-C3-O4-H13 61°; C2-C3-C5-B6 -178°; C3-C5-B6-O7 -135°; C5-B6-O7-H16 -179°", "energy_above_the_lowest_kj_per_mol": 28.5}
{"conformer": "4", "shape": "C1-C2-C3-O4 -129°; C2-C3-O4-H13 -170°; C2-C3-C5-B6 -64°; C3-C5-B6-O7 -49°; C5-B6-O7-H16 180°", "energy_above_the_lowest_kj_per_mol": 32.8}
{"conformer": "5", "shape": "C1-C2-C3-O4 -133°; C2-C3-O4-H13 -169°; C2-C3-C5-B6 -67°; C3-C5-B6-O7 -90°; C5-B6-O7-H16 -3°", "energy_above_the_lowest_kj_per_mol": 34.8}